## Calculated geometry (gas phase, Å, at the energy minimum)

42
C12H22N2O5S
H 0.7787 0.2504 -3.6675
H -0.6076 4.3853 2.4430
C 1.0504 -0.5583 -2.9918
O 1.4492 -1.9316 -0.5533
C -0.7709 3.3217 2.2654
C -0.0685 1.4526 0.7403
H 1.9538 -3.6737 -2.5727
O 0.6359 0.9917 -0.3892
H 2.2382 -0.4160 2.6060
H -1.5090 2.4105 -0.4231
H 1.1199 -1.4742 -3.5754
C 1.2864 -3.9173 -1.7466
H 1.3602 -3.7622 0.4140
O -1.5516 0.3941 -0.6620
H -2.4519 0.9414 2.0527
H 0.3575 3.4835 0.3990
H -2.4837 3.8338 1.0430
C -2.2308 3.1134 1.8255
H -2.8835 3.3281 2.6711
C -1.4898 1.5077 0.2091
C 1.8210 -3.3011 -0.4661
H -3.5297 1.6639 0.8560
C 0.1274 -1.8623 -1.1440
H -0.3424 -3.0271 -2.9286
H -0.8499 -3.7655 -1.4177
H 1.2819 2.8169 1.7428
H 1.1883 -4.9989 -1.6868
H 1.9058 -0.7723 0.9664
H -0.5991 -1.7550 -0.3446
H 2.9034 -3.3457 -0.3670
O -0.6142 -0.9630 1.7313
S 0.2109 0.1670 2.0373
H -0.6157 2.8132 3.2121
N 1.7883 -0.1286 1.7484
C -0.3491 0.5006 -1.3642
N 0.0098 -0.7084 -1.9859
H -0.4124 1.2773 -2.1333
H 2.0287 -0.3487 -2.5553
C 0.3004 2.8271 1.2705
O 0.1438 0.7221 3.3570
C -0.0537 -3.1970 -1.8947
C -2.5267 1.7044 1.2787
SMILES: CN([C@H]1O[C@H]2CCCC[C@]2(S(N)(=O)=O)O1)[C@H]1CCCO1

42
C12H22N2O5S
H -2.1030 0.7114 0.3549
H -3.2832 2.7372 -0.8883
H 2.3963 -4.1965 -0.5796
H 0.5167 -3.4264 0.8795
C 1.4999 -0.1750 2.6544
O 3.8486 -2.4727 0.7785
O 3.3375 -1.0463 -1.2020
C -2.0008 0.1204 -0.5608
C 0.1695 -0.7694 3.1197
H -0.6013 -0.0016 3.0782
C 0.8711 -2.5705 1.4560
S 2.9690 -2.0621 -0.2693
H 0.2695 -1.0590 4.1656
C -2.6019 2.9036 -2.9226
O 0.4998 -1.2987 -0.5519
C -0.2740 -1.9768 2.2718
N 2.6124 -3.3898 -1.1462
H 1.6289 0.8318 3.0507
H -2.8655 0.2842 -1.1980
H -1.0576 -1.6716 1.5802
H -0.7002 -2.7518 2.9074
H 1.2356 0.4439 -1.3836
H 2.6000 0.2743 0.8591
H 2.3383 -0.7694 3.0246
N -0.8115 0.4511 -1.3260
H 0.1593 1.8492 -2.4516
H -3.5942 2.6671 -3.2996
C 0.4140 0.1152 -0.7423
C 1.6290 -0.1338 1.1509
H -0.4627 3.7804 -1.3625
C -2.5702 3.3261 -1.4640
O -1.8259 1.7122 -2.9819
C 1.4144 -1.5280 0.4942
O 0.5917 0.6383 0.5671
H -0.9847 2.7401 -0.0407
H -1.9660 -0.9324 -0.2966
H -2.1563 3.6748 -3.5597
H 1.9315 -3.2055 -1.8701
C -0.8205 1.7406 -1.9807
H -2.7986 4.3805 -1.3249
H 1.6800 -2.9108 2.1038
C -1.1349 2.9654 -1.0938
SMILES: CN([C@H]1O[C@H]2CCCC[C@@]2(S(N)(=O)=O)O1)[C@@H]1CCCO1

42
C12H22N2O5S
H -4.5075 -2.8982 0.5024
S 2.0964 -0.2742 1.6935
O 2.4839 0.7158 2.6535
H -0.8148 -1.2913 -3.3244
C -2.3320 -3.1177 0.5391
H 4.0718 2.7920 -0.7871
H -0.1124 1.2726 1.2860
H 3.5830 2.4688 0.8706
H -2.1286 -2.1421 -2.5252
H 0.2749 0.3480 -2.3630
H -3.6749 -1.9616 1.7523
H -2.0761 -3.7574 1.3807
H -3.9246 -0.2634 0.0101
O -0.3105 1.4613 -0.7575
H 0.2920 -1.6317 1.6365
O -1.3079 -2.1335 0.4104
C 0.4826 1.5896 0.4285
H -0.4575 -2.4479 -2.0235
H -3.6517 -1.4535 -1.2548
N 0.6621 -0.8683 2.1971
C -3.6117 -2.3227 0.7257
C 1.5857 0.5559 0.1758
O 3.0194 -1.2989 1.3245
C -1.8671 -0.9265 -0.1587
H 1.7101 3.4374 -1.3416
H 2.5066 1.1037 -1.6371
C -1.1558 -1.6817 -2.3675
C 2.0620 3.4389 -0.3067
C 2.8037 1.0780 -0.5857
H 2.3678 4.4585 -0.0722
N -1.2818 -0.5769 -1.4263
H -2.3792 -3.7306 -0.3672
H 0.0614 3.6648 0.5147
H 0.6792 -1.0382 3.1923
H 3.6087 0.3490 -0.4998
H 1.2753 3.1064 1.6600
O 0.9109 -0.4424 -0.5640
C -3.3766 -1.1679 -0.2404
C -0.0960 0.2037 -1.3451
C 0.9345 3.0213 0.6259
C 3.2344 2.4775 -0.1641
H -1.6398 -0.1169 0.5324
SMILES: CN([C@H]1O[C@@H]2CCCC[C@]2(S(N)(=O)=O)O1)[C@H]1CCCO1